# Conformers of c1cc2c(S[C@@H]3CCO[C@@H]4CCOC[C@@H]4N3)c3c(cc2nn1)CC3, calculated (gas phase, atoms numbered as in the SMILES, hydrogens last, ±0.4 kJ/mol)

| conformer | shape | energy above the lowest (kJ/mol) |
| --- | --- | --- |
| 1 | C3-C4-S5-C6 84°; C4-S5-C6-C7 -175°; O9 on C10 axial; N16 on C15 equatorial | 0.0 |
| 2 | C3-C4-S5-C6 -94°; C4-S5-C6-C7 -177°; O9 on C10 axial; N16 on C15 equatorial | 3.2 |
| 3 | C3-C4-S5-C6 88°; C4-S5-C6-C7 66°; O9 on C10 axial; N16 on C15 equatorial | 5.4 |
| 4 | C3-C4-S5-C6 147°; C4-S5-C6-C7 -57°; O9 on C10 axial; N16 on C15 equatorial | 5.6 |
| 5 | C3-C4-S5-C6 82°; C4-S5-C6-C7 38°; O9 on C10 axial; N16 on C15 equatorial | 12.3 |